**Conformers (computed, gas phase, atoms numbered as in the SMILES, hydrogens last, ±0.1 kcal/mol)**

CC(C)c1cccc([C@H](O)[C@@H]2C[C@@H]([N+](=O)[O-])CCO2)n1

conformer: shape, ΔE (kcal/mol)
1: C1-C2-C4-C5 122°; C7-C8-C9-O10 -166°; C8-C9-O10-H32 -12°; C8-C9-C11-C12 56°; C12-C13-N14-O15 -58°; C9 on C11 equatorial; N14 on C13 axial; hydrogen bond O10-H···N20 1.95 Å, 0.00
2: C1-C2-C4-C5 118°; C7-C8-C9-O10 25°; C8-C9-O10-H32 -165°; C8-C9-C11-C12 -66°; C12-C13-N14-O15 175°; C9 on C11 equatorial; N14 on C13 axial; hydrogen bond O10-H···O19 2.11 Å, 0.48
3: C1-C2-C4-C5 -58°; C7-C8-C9-O10 -160°; C8-C9-O10-H32 -15°; C8-C9-C11-C12 55°; C12-C13-N14-O15 71°; hydrogen bond O10-H···N20 1.99 Å, 3.13
4: C1-C2-C4-C5 -111°; C7-C8-C9-O10 -89°; C8-C9-O10-H32 -169°; C8-C9-C11-C12 -63°; C12-C13-N14-O15 -178°; C9 on C11 equatorial; N14 on C13 axial; hydrogen bond O10-H···O19 2.17 Å, 3.27
5: C1-C2-C4-C5 119°; C7-C8-C9-O10 -164°; C8-C9-O10-H32 -12°; C8-C9-C11-C12 60°; C12-C13-N14-O15 -108°; hydrogen bond O10-H···N20 1.96 Å, 4.46

CC(C)c1cccc(/C=N/c2ccc3n[nH]nc3n2)c1

1: C1-C2-C4-C5 123°; C7-C8-C9-N10 -178°; C9-N10-C11-C12 -151°, 0.00
2: C1-C2-C4-C5 -63°; C7-C8-C9-N10 -180°; C9-N10-C11-C12 -151°, 0.01
3: C1-C2-C4-C5 -113°; C7-C8-C9-N10 0°; C9-N10-C11-C12 -153°, 0.10
4: C1-C2-C4-C5 -60°; C7-C8-C9-N10 2°; C9-N10-C11-C12 -149°, 0.16

CC(C)c1cccc(CC(=O)C2CCC2)c1

1: C1-C2-C4-C5 113°; C7-C8-C9-C10 -109°; C8-C9-C10-O11 -127°; C9-C10-C12-C13 -94°, 0.00
2: C1-C2-C4-C5 62°; C7-C8-C9-C10 -107°; C8-C9-C10-O11 -126°; C9-C10-C12-C13 164°, 0.12
3: C1-C2-C4-C5 -124°; C7-C8-C9-C10 -78°; C8-C9-C10-O11 123°; C9-C10-C12-C13 -163°, 0.17

CC(C)c1cccc(N(C)c2ccnnc2)c1O[C@H]1C[C@H]1F

1: C1-C2-C4-C5 -55°; C7-C8-N9-C10 -112°; C8-N9-C11-C12 6°; C8-C17-O18-C19 58°; C17-O18-C19-C20 49°, 0.00
2: C1-C2-C4-C5 25°; C7-C8-N9-C10 -92°; C8-N9-C11-C12 -168°; C8-C17-O18-C19 65°; C17-O18-C19-C20 171°, 0.34
3: C1-C2-C4-C5 -103°; C7-C8-N9-C10 -63°; C8-N9-C11-C12 174°; C8-C17-O18-C19 -53°; C17-O18-C19-C20 -133°, 0.69
4: C1-C2-C4-C5 -62°; C7-C8-N9-C10 -62°; C8-N9-C11-C12 -2°; C8-C17-O18-C19 -51°; C17-O18-C19-C20 -131°, 0.97
5: C1-C2-C4-C5 -117°; C7-C8-N9-C10 -58°; C8-N9-C11-C12 -2°; C8-C17-O18-C19 -55°; C17-O18-C19-C20 136°, 1.74

CC(C)c1cccc(N(C)c2ccnnc2)c1O[C@H]1C[C@@H]1F

1: C1-C2-C4-C5 -33°; C7-C8-N9-C10 -57°; C8-N9-C11-C12 0°; C8-C17-O18-C19 -46°; C17-O18-C19-C20 -124°, 0.00
2: C1-C2-C4-C5 56°; C7-C8-N9-C10 -112°; C8-N9-C11-C12 -169°; C8-C17-O18-C19 57°; C17-O18-C19-C20 52°, 0.00
3: C1-C2-C4-C5 -53°; C7-C8-N9-C10 -59°; C8-N9-C11-C12 -4°; C8-C17-O18-C19 -52°; C17-O18-C19-C20 -122°, 0.24
4: C1-C2-C4-C5 -66°; C7-C8-N9-C10 -113°; C8-N9-C11-C12 18°; C8-C17-O18-C19 103°; C17-O18-C19-C20 -147°, 0.72
5: C1-C2-C4-C5 -117°; C7-C8-N9-C10 -61°; C8-N9-C11-C12 177°; C8-C17-O18-C19 -58°; C17-O18-C19-C20 135°, 1.63

CC(C)c1cccc(/N=N/[C@H]2CCOC[C@@H](C=O)C2)c1

1: C1-C2-C4-C5 62°; C7-C8-N9-N10 8°; N9-N10-C11-C12 116°; C15-C16-C17-O18 -2°, 0.00
2: C1-C2-C4-C5 -58°; C7-C8-N9-N10 -12°; N9-N10-C11-C12 105°; C15-C16-C17-O18 -2°, 0.09
3: C1-C2-C4-C5 -114°; C7-C8-N9-N10 -166°; N9-N10-C11-C12 134°; C15-C16-C17-O18 4°, 0.35
4: C1-C2-C4-C5 -65°; C7-C8-N9-N10 -177°; N9-N10-C11-C12 111°; C15-C16-C17-O18 -102°, 0.54
5: C1-C2-C4-C5 113°; C7-C8-N9-N10 -5°; N9-N10-C11-C12 128°; C15-C16-C17-O18 2°, 0.85